Geometry (calculated, isolated molecules, Å, at the energy minimum)

**CCOC#Cc1cn(CC)nc1C[C@@H]1CCC[C@H](C)OC1, C17H26N2O2**

47
CCOC#Cc1cn(CC)nc1C[C@@H]1CCC[C@H](C)OC1
C -0.661 0.080 -0.480
C -1.056 0.489 -1.892
O 3.447 -1.902 -1.488
H -1.277 3.031 -4.338
H 4.506 0.469 -3.576
C -0.827 2.869 -2.235
H -2.631 2.467 -3.350
H -1.913 -0.912 4.702
H -0.254 -0.994 5.308
C -1.479 3.132 -0.881
H -1.557 4.216 -0.774
H -0.955 3.119 1.199
H 3.706 0.131 -1.223
H -2.292 -1.293 -0.080
H -1.914 -3.389 4.363
N -0.515 -2.578 3.095
C -0.983 -2.831 4.441
C 2.573 -2.052 -0.534
H 4.210 -1.239 -3.918
C -0.725 2.535 0.307
C -1.100 1.081 0.583
H -2.189 1.019 0.694
H 0.352 2.621 0.142
C 4.473 -0.527 -3.139
H -2.506 2.755 -0.881
O -0.261 1.568 -2.355
C 0.715 -2.256 1.307
C -0.635 -1.883 1.087
C -1.204 -1.320 -0.168
H 1.545 -3.077 3.223
C 1.770 -2.172 0.360
H -0.954 -1.989 -0.996
N -1.368 -2.075 2.180
H 5.462 -0.774 -2.758
H -0.680 0.772 1.542
H -0.869 -0.343 -2.574
H -0.243 -3.467 4.923
H 0.041 3.526 -2.326
H -1.565 -1.760 6.216
C 0.741 -2.693 2.619
C -1.191 -1.542 5.217
H -2.124 0.722 -1.949
C 3.456 -0.557 -2.031
C -1.783 3.152 -3.382
H -2.170 4.169 -3.314
H 2.452 -0.325 -2.389
H 0.432 0.027 -0.477

Rotational constants (GHz): 0.320, 0.199, 0.135

**CCO/C(=C(/B(O)OC(F)F)c1cccnc1)[C@@H]1CCOCN1, C14H19BF2N2O4**

42
CCO/C(=C(/B(O)OC(F)F)c1cccnc1)[C@@H]1CCOCN1
H -0.328 -3.050 -2.528
C -0.351 -0.712 -1.354
H -2.548 -0.325 0.885
C -0.869 -0.857 -3.767
H 3.090 0.037 2.060
C -3.288 1.701 0.944
O 3.286 -0.542 1.320
O -1.157 1.032 0.190
H 4.501 -1.676 -0.344
H -1.694 0.616 -2.434
H 1.116 3.514 4.768
C -1.326 -2.641 -2.337
H 0.615 -1.164 -1.560
F 3.436 -3.353 -0.340
O -1.766 -1.916 -3.475
C 1.053 2.822 3.938
N 1.849 3.076 2.899
C 0.950 1.118 1.799
H -3.222 2.609 0.349
H -4.336 1.419 1.037
C 1.786 2.234 1.863
C -2.511 0.588 0.286
C 0.135 0.873 2.905
H -2.196 -1.524 -0.930
C -0.170 0.146 -0.129
H 0.118 -1.272 -4.009
H -2.916 0.376 -0.706
C 0.961 0.213 0.614
H -1.258 -0.357 -4.651
C 3.638 -2.115 -0.834
C -0.746 0.101 -2.591
H -2.888 1.907 1.935
H -0.434 1.576 4.860
H -2.037 -3.451 -2.202
H 2.435 2.465 1.025
C 0.184 1.737 3.988
O 2.496 -1.383 -0.703
H -0.523 0.014 2.907
F 3.882 -2.250 -2.148
H 0.014 0.856 -2.803
N -1.260 -1.849 -1.135
B 2.278 -0.593 0.408

Rotational constants (GHz): 0.284, 0.206, 0.133

**CCO/C(=C(\B(O)OC(F)F)c1cccnc1)[C@@H]1CCOCN1, C14H19BF2N2O4**

42
CCO/C(=C(\B(O)OC(F)F)c1cccnc1)[C@@H]1CCOCN1
C -0.497 -2.978 2.417
H -0.075 -1.741 0.031
C -0.255 0.714 -0.811
O -0.446 1.220 1.474
C 0.608 1.495 2.422
H -0.799 2.067 3.937
H 0.957 -2.714 -4.666
C 0.024 -0.245 -1.910
H 2.143 -1.031 0.676
C -0.968 -0.661 -2.797
H 0.826 2.727 4.152
H -1.386 -1.908 -4.500
H -1.079 -3.301 3.276
C 1.313 -0.737 -2.122
H -0.743 -0.900 2.880
C 1.694 -2.700 1.729
O 0.867 -3.081 2.792
N 1.646 -1.605 -3.079
O -1.040 3.120 -0.296
N 1.484 -1.298 1.398
H 2.124 -0.394 -1.490
B -0.692 2.170 -1.192
C -0.149 0.316 0.476
C -1.138 3.687 -2.975
H 0.926 0.568 2.893
H -1.978 -0.286 -2.697
C 0.672 -2.008 -3.897
H -0.981 2.729 0.589
H 1.459 1.905 1.873
F -0.388 4.025 -4.035
F -2.413 3.593 -3.407
H -1.871 -1.500 1.659
H -1.079 4.466 -2.221
H 2.723 -2.839 2.050
O -0.725 2.466 -2.537
H 1.485 -3.353 0.864
C -0.841 -1.554 2.015
C 0.061 2.485 3.417
C -0.641 -1.560 -3.800
H -0.696 -3.662 1.582
C 0.113 -1.106 0.908
H -0.245 3.407 2.925

Rotational constants (GHz): 0.334, 0.176, 0.128

**CCO/C(=C(\C=N\c1ccccc1)N(O)c1c[nH]nn1)[N+](=O)[O-], C13H14N6O4**

37
CCO/C(=C(\C=N\c1ccccc1)N(O)c1c[nH]nn1)[N+](=O)[O-]
N -1.345 -2.688 2.139
C 1.396 -2.771 -2.014
H 3.047 -1.798 -3.033
C -1.922 3.612 -2.219
C -3.265 3.599 -1.858
H -0.460 -0.552 4.421
C -2.761 2.095 -0.043
C -1.420 2.084 -0.423
H 0.497 0.642 -1.343
C 0.099 -1.089 2.314
N -0.525 1.310 0.347
C 2.326 -0.805 -0.081
H 3.506 -2.613 -1.535
H -2.111 -2.498 4.000
H 0.312 1.410 2.145
H 0.051 2.888 -1.768
C 0.390 0.651 -0.258
N -0.405 -2.044 1.496
C -3.681 2.838 -0.769
N 3.263 -1.630 0.717
C 2.718 -2.042 -2.028
C 1.326 -0.147 0.522
O 1.090 0.996 2.563
H -4.723 2.830 -0.481
H 1.054 -2.955 -0.995
H -3.066 1.506 0.810
O 2.805 -2.571 1.339
C -0.998 2.856 -1.507
H 1.508 -3.731 -2.516
O 4.440 -1.314 0.640
H -1.589 4.219 -3.048
H 0.635 -2.194 -2.536
N -1.436 -2.138 3.349
C -0.551 -1.127 3.520
O 2.606 -0.747 -1.378
H -3.981 4.188 -2.413
N 1.171 -0.269 1.928

Rotational constants (GHz): 0.353, 0.184, 0.146